A distorted molecule: computed positions (Å) and forces (eV/Å, ±0.009); atoms in the order of the SMILES, hydrogens last

**O=C(O)C(=O)C(=O)c1ccc(Cl)cc1**

Energy above the relaxed shape: 1.108 eV

19
positions, forces
O -0.855 2.855 -1.639 -0.155 -0.095 0.058
C 0.173 3.003 -1.050 0.219 1.497 -0.406
O 0.666 4.230 -0.719 0.594 -1.010 0.490
C 1.029 1.852 -0.586 -0.347 0.811 0.767
O 1.922 2.098 0.186 0.651 -0.357 0.239
C 0.657 0.506 -1.072 1.695 0.271 -4.620
O 0.952 0.340 -2.303 -0.709 0.475 2.967
C 0.117 -0.487 -0.257 -1.193 -3.604 0.677
C -0.189 -0.310 1.106 2.973 4.171 -3.659
C -0.623 -1.251 1.844 -3.212 -7.423 3.902
C -0.919 -2.568 1.293 -0.375 1.948 -1.279
Cl -1.694 -3.796 2.239 0.466 0.489 -0.231
C -0.793 -2.731 -0.121 -0.097 -2.648 2.438
C -0.150 -1.791 -0.842 -0.162 3.503 0.711
H 1.496 4.100 -0.181 -1.076 -0.047 -0.730
H 0.142 0.586 1.566 -0.123 0.969 0.294
H -0.857 -1.215 2.913 0.375 0.573 -0.384
H -1.046 -3.726 -0.527 0.055 0.803 0.056
H -0.047 -1.859 -1.881 0.422 -0.327 -1.290